## Weakest bonds of unstable molecules (calculated, gas phase, 298.15 K, from a machine-learned potential, ±1.8 kJ/mol)

{"molecule": "CCCC(=O)OO", "weakest_bond": "O-O", "bond_dissociation_enthalpy_kj_per_mol": 193}